**Enthalpies of isomers, calculated (isolated molecules, 298.15 K)**

**C6H9N5O6S2 (±0.3 kcal/mol)**

isomer: enthalpy above the lowest of these (kcal/mol)
CS(=O)(=O)[C@@](/C=N/O)(COC(=O)O)Sc1nn[nH]n1: 0.0
CS(=O)(=O)[C@@](/C=N\O)(COC(=O)O)Sc1nn[nH]n1: 3.5

**C4H4ClNO2S (±0.19 kcal/mol)**

O=C1NC(=O)[C@@H](Cl)[C@@H]1S: 0.0
O=C1NC(=O)[C@H](Cl)[C@@H]1S: 1.3

**C9H13BO4 (±0.2 kcal/mol)**

OB(O)[C@@H](O)[C@H](O)Cc1ccccc1: 0.0
OB(O)[C@@H](O)[C@@H](O)Cc1ccccc1: 0.2

**C9H12F2O (±0.5 kcal/mol)**

CC(=O)C/C=C(/C(F)F)C1CC1: 0.0
C=CO[C@@H](/C=C/C(=C)C)C(F)F: 11.4
C=C(CO/C=C\C1CC1)C(F)F: 24.5